# Conformers, computed (gas phase, atoms numbered as in the SMILES, hydrogens last, machine-learned potential, ±0.4 kJ/mol)

## CC(=O)c1cc2cccc(O)c2[nH]1

conformer	shape	ΔE (kJ/mol)
1	C1-C2-C4-C5 0°; C9-C10-O11-H21 1°	0.0
2	C1-C2-C4-C5 0°; C9-C10-O11-H21 -178°	11.9
3	C1-C2-C4-C5 180°; C9-C10-O11-H21 0°	16.2
4	C1-C2-C4-C5 180°; C9-C10-O11-H21 179°	33.3

## CC(=O)c1cc2cccc(S)c2[nH]1

conformer	shape	ΔE (kJ/mol)
1	C1-C2-C4-C5 0°; C9-C10-S11-H21 -113°	0.0
2	C1-C2-C4-C5 0°; C9-C10-S11-H21 23°	4.2
3	C1-C2-C4-C5 -179°; C9-C10-S11-H21 -101°	15.7

## CC(=O)c1cccc2cc(Br)[nH]c12

conformer	shape	ΔE (kJ/mol)
1	C1-C2-C4-C5 0°; hydrogen bond N12-H···O3 2.13 Å	0.0
2	C1-C2-C4-C5 -180°	27.5

## CC(=O)c1cccc2cc(C3CC3)[nH]c12

conformer	shape	ΔE (kJ/mol)
1	C1-C2-C4-C5 -1°; C9-C10-C11-C12 -21°; hydrogen bond N14-H···O3 2.13 Å	0.0
2	C1-C2-C4-C5 0°; C9-C10-C11-C12 34°; hydrogen bond N14-H···O3 2.13 Å	2.1

## CC(=O)c1cccc2cc(CN)[nH]c12

conformer	shape	ΔE (kJ/mol)
1	C1-C2-C4-C5 1°; C9-C10-C11-N12 141°; C10-C11-N12-H24 -69°; hydrogen bond N13-H···O3 2.17 Å	0.0
2	C1-C2-C4-C5 0°; C9-C10-C11-N12 105°; C10-C11-N12-H24 62°; hydrogen bond N13-H···O3 2.11 Å	3.8
3	C1-C2-C4-C5 0°; C9-C10-C11-N12 -17°; C10-C11-N12-H24 -66°; hydrogen bond N13-H···O3 2.12 Å	5.7
4	C1-C2-C4-C5 -179°; C9-C10-C11-N12 -143°; C10-C11-N12-H24 -171°	21.9

## CC(=O)c1cccc2cc(Cl)[nH]c12

conformer	shape	ΔE (kJ/mol)
1	C1-C2-C4-C5 0°; hydrogen bond N12-H···O3 2.13 Å	0.0
2	C1-C2-C4-C5 -179°	27.8